**Conformers, computed (isolated molecules, atoms numbered as in the SMILES, hydrogens last, machine-learned potential, ±0.4 kJ/mol)**

NC(=O)[C@H]1C[C@H](C(F)(F)F)C(=O)O1

{"conformer": "1", "shape": "H14-N1-C2-O3 176°; N1-C2-C4-C5 -128°; C5-C6-C7-F8 175°", "delta_e_kj_per_mol": 0.0}
{"conformer": "2", "shape": "H14-N1-C2-O3 177°; N1-C2-C4-C5 -119°; C5-C6-C7-F8 -57°", "delta_e_kj_per_mol": 1.4}
{"conformer": "3", "shape": "H14-N1-C2-O3 -5°; N1-C2-C4-C5 114°; C5-C6-C7-F8 56°", "delta_e_kj_per_mol": 11.7}

C=C[C@H](S/C=C\O)c1ccncc1

{"conformer": "1", "shape": "C1-C2-C3-S4 -111°; C2-C3-S4-C5 64°; C3-S4-C5-C6 104°; C5-C6-O7-H20 1°; C2-C3-C8-C9 61°", "delta_e_kj_per_mol": 0.0}
{"conformer": "2", "shape": "C1-C2-C3-S4 122°; C2-C3-S4-C5 171°; C3-S4-C5-C6 -104°; C5-C6-O7-H20 -1°; C2-C3-C8-C9 -104°", "delta_e_kj_per_mol": 1.4}
{"conformer": "3", "shape": "C1-C2-C3-S4 -117°; C2-C3-S4-C5 -64°; C3-S4-C5-C6 -97°; C5-C6-O7-H20 1°; C2-C3-C8-C9 29°", "delta_e_kj_per_mol": 1.9}
{"conformer": "4", "shape": "C1-C2-C3-S4 4°; C2-C3-S4-C5 178°; C3-S4-C5-C6 -102°; C5-C6-O7-H20 -2°; C2-C3-C8-C9 53°", "delta_e_kj_per_mol": 3.5}